## Conformers of CS(=O)(=O)[C@@H]1C(=O)N[C@@H]1Oc1ccccc1 (computed, gas phase, atoms numbered as in the SMILES, hydrogens last, ±0.4 kJ/mol)

conformer	shape	energy above the lowest (kJ/mol)
1	C1-S2-C5-C6 38°; N8-C9-O10-C11 153°; C9-O10-C11-C12 33°	0.00
2	C1-S2-C5-C6 38°; N8-C9-O10-C11 79°; C9-O10-C11-C12 -6°	2.91
3	C1-S2-C5-C6 -71°; N8-C9-O10-C11 162°; C9-O10-C11-C12 -157°	3.15
4	C1-S2-C5-C6 -71°; N8-C9-O10-C11 76°; C9-O10-C11-C12 179°	3.39